**Geometry and vibrations (calculated, gas phase, Å, at the energy minimum)**

**C=C[N+](=O)[O-], C2H3NO2**

Vibrational wavenumbers, cm⁻¹: 108, 330, 533, 552, 662, 820, 905, 971, 987, 1084, 1292, 1386, 1416, 1593, 1690, 3178, 3261, 3284
Zero-point energy: 144 kJ/mol
Entropy at 298.15 K (vibrations below 60 cm^-1 counted as 60): 294.8 J/(mol K)
Rotational constants (GHz): 11.915, 4.718, 3.380

8
C=C[N+](=O)[O-] C2H3NO2
O -1.7601 1.2894 0.5898
H 1.9359 -0.9848 0.2364
H 0.3294 0.5080 1.4644
N -1.0764 0.5565 -0.1136
H 0.7496 -0.9969 -1.2038
C 1.0053 -0.6697 -0.2081
C 0.1868 0.1176 0.4717
O -1.3704 0.1799 -1.2368

**C=Cc1ccc(C(F)(F)F)cc1, C9H7F3**

Vibrational wavenumbers, cm⁻¹: 10, 33, 94, 152, 217, 247, 302, 372, 400, 411, 483, 494, 584, 587, 605, 646, 661, 751, 772, 819, 851, 865, 933, 976, 991, 1017, 1035, 1048, 1093, 1134, 1176, 1205, 1207, 1233, 1322, 1336, 1352, 1360, 1438, 1467, 1558, 1621, 1666, 1683, 3155, 3162, 3183, 3196, 3210, 3214, 3250
Zero-point energy: 362 kJ/mol
Entropy at 298.15 K (vibrations below 60 cm^-1 counted as 60): 422.0 J/(mol K)
Rotational constants (GHz): 2.681, 0.469, 0.429

19
C=Cc1ccc(C(F)(F)F)cc1 C9H7F3
C -0.1340 -0.8342 -1.1260
H 0.9703 1.0979 2.0194
C -2.2655 0.4008 -1.2580
F 3.1642 -1.9942 1.1010
H 1.7262 -1.8916 -0.9484
H -3.1716 1.7244 0.1308
F 2.8550 -0.3950 2.5126
C -0.9781 0.1464 -0.5988
C 1.0871 -1.1257 -0.5338
C 0.6584 0.5575 1.1378
H -2.4125 -0.1222 -2.1963
H -1.1844 1.6143 0.9634
C 1.4809 -0.4298 0.6019
H -4.1599 1.3037 -1.3657
C 2.8207 -0.7061 1.2128
F 3.7919 0.0043 0.6186
H -0.4439 -1.3791 -2.0077
C -3.2458 1.1869 -0.8039
C -0.5588 0.8416 0.5404